Calculated positions (Å), relaxed positions (Å), forces (eV/Å, ±0.009) and work on the way back, half of force times distance (eV), a distorted molecule. Atoms in the order of the SMILES, hydrogens last

## CC(=O)N[C@H](Cl)CCc1ccc(N)cc1

atom x y z x0 y0 z0 Fx Fy Fz work
C1 2.545 0.637 -1.817 2.545 0.637 -1.817 -0.004 -0.021 0.001 0.000
C2 2.779 -0.188 -0.577 2.779 -0.188 -0.577 0.033 0.024 -0.028 0.000
O3 3.885 -0.556 -0.235 3.885 -0.556 -0.235 -0.017 -0.008 0.010 0.000
N4 1.653 -0.457 0.158 1.653 -0.457 0.158 -0.015 -0.009 0.005 0.000
C5 1.702 -1.310 1.288 1.702 -1.310 1.288 -0.032 -0.010 -0.075 0.000
Cl6 1.422 -3.052 0.806 1.422 -3.052 0.806 -0.013 -0.002 0.013 0.000
C7 0.728 -0.935 2.394 0.728 -0.935 2.394 0.298 -0.233 0.437 0.000
C8 -0.764 -1.126 2.099 -0.764 -1.126 2.099 1.441 -0.867 3.944 0.000
C9 -1.204 -0.209 1.164 -1.267 -0.333 0.922 -2.895 -5.207 -10.102 1.636
C10 -1.360 1.060 0.979 -1.360 1.060 0.979 0.507 3.841 2.788 0.000
C11 -1.738 1.806 -0.127 -1.738 1.806 -0.127 -0.458 -0.210 -1.522 0.000
C12 -2.045 1.176 -1.336 -2.045 1.176 -1.336 0.134 1.401 0.761 0.000
N13 -2.360 1.927 -2.471 -2.360 1.927 -2.471 -0.010 -0.191 -0.023 0.000
C14 -1.965 -0.215 -1.401 -1.965 -0.215 -1.401 0.441 -1.279 1.074 0.000
C15 -1.585 -0.953 -0.284 -1.585 -0.953 -0.284 0.561 2.023 2.168 0.000
H16 2.999 0.123 -2.661 2.999 0.123 -2.661 -0.007 0.005 0.008 0.000
H17 3.050 1.593 -1.697 3.050 1.593 -1.697 -0.001 0.000 0.001 0.000
H18 1.490 0.811 -2.020 1.490 0.811 -2.020 0.006 0.005 0.007 0.000
H19 0.754 -0.235 -0.236 0.754 -0.235 -0.236 -0.041 -0.001 -0.006 0.000
H20 2.725 -1.306 1.647 2.725 -1.306 1.647 0.003 0.009 0.020 0.000
H21 0.985 -1.529 3.271 0.985 -1.529 3.271 0.080 -0.017 -0.012 0.000
H22 0.927 0.112 2.638 0.927 0.112 2.638 -0.035 -0.029 0.001 0.000
H23 -1.313 -0.840 2.997 -1.313 -0.840 2.997 0.228 -0.447 0.694 0.000
H24 -0.958 -2.185 1.930 -0.958 -2.185 1.930 -0.200 0.317 -0.439 0.000
H25 -1.122 1.573 1.903 -1.122 1.573 1.903 -0.061 1.029 0.038 0.000
H26 -1.796 2.885 -0.058 -1.796 2.885 -0.058 0.025 -0.088 0.063 0.000
H27 -2.747 2.834 -2.273 -2.747 2.834 -2.273 0.012 0.019 0.007 0.000
H28 -2.915 1.434 -3.150 -2.915 1.434 -3.150 -0.004 0.002 -0.013 0.000
H29 -2.194 -0.722 -2.330 -2.194 -0.722 -2.330 -0.010 -0.048 0.001 0.000
H30 -1.512 -2.031 -0.361 -1.512 -2.031 -0.361 0.030 -0.006 0.177 0.000

Sum of the work: 1.636 eV. Energy above the relaxed shape: 1.881 eV